**Geometry of Cc1nncnc1CN/C(=N\c1ccncn1)S(N)(=O)=O, C10H12N8O2S (computed, isolated molecules, Å, at the energy minimum)**

33
Cc1nncnc1CN/C(=N\c1ccncn1)S(N)(=O)=O C10H12N8O2S
C 3.8913 1.7559 -0.2552
C 3.3802 0.4291 -0.7148
N 4.0474 -0.1702 -1.6933
N 3.6143 -1.3474 -2.1550
C 2.5294 -1.8658 -1.6055
N 1.8002 -1.3344 -0.6143
C 2.2300 -0.1723 -0.1674
C 1.4623 0.4691 0.9654
N 0.0626 0.1033 0.9642
C -0.8999 0.7044 0.2604
N -2.1313 0.3525 0.0724
C -2.6357 -0.8325 0.5851
C -3.9711 -1.1419 0.2980
C -4.4715 -2.3234 0.7988
N -3.7349 -3.1695 1.5371
C -2.4859 -2.7880 1.7544
N -1.8929 -1.6690 1.3251
S -0.4503 2.2749 -0.5286
N -1.7452 2.7440 -1.3722
O 0.5873 1.9767 -1.4634
O -0.2467 3.2147 0.5233
H 3.1621 2.5362 -0.4767
H 4.0762 1.7617 0.8191
H 4.8181 1.9769 -0.7757
H 2.2060 -2.8171 -2.0029
H 1.8874 0.1320 1.9123
H 1.5697 1.5495 0.9412
H -0.2241 -0.8099 1.3160
H -4.5665 -0.4676 -0.2971
H -5.4953 -2.6184 0.6111
H -1.8702 -3.4522 2.3464
H -2.5503 2.8919 -0.7788
H -1.9524 2.1071 -2.1294

Rotational constants (GHz): 0.440, 0.201, 0.155